Enthalpies of homolysis, calculated (gas phase, 298.15 K, ±0.02 eV)

CC(=O)c1ccc(C(C)(C)C)cn1

bond,radicals formed,enthalpy of homolysis (eV)
C-C,C[C](C)c1ccc(C(C)=O)nc1 + methyl radical ([CH3]),3.247
C-C,methyl radical ([CH3]) + CC(C)(C)c1ccc([C]=O)nc1,3.831
C-C,acetyl radical (C[C]=O) + CC(C)(C)c1cc[c]nc1,4.094
C-H,[CH2]C(=O)c1ccc(C(C)(C)C)cn1 + hydrogen atom ([H]),4.146
C-C,CC(=O)c1cc[c]cn1 + tert-butyl radical (C[C](C)C),4.326
C-H,[CH2]C(C)(C)c1ccc(C(C)=O)nc1 + hydrogen atom ([H]),4.431
C-H,CC(=O)c1ccc(C(C)(C)C)[c]n1 + hydrogen atom ([H]),4.587
C-H,CC(=O)c1c[c]c(C(C)(C)C)cn1 + hydrogen atom ([H]),4.807
C-H,CC(=O)c1[c]cc(C(C)(C)C)cn1 + hydrogen atom ([H]),4.966

CC(=O)c1ccc(C(C)=O)nc1

bond,radicals formed,enthalpy of homolysis (eV)
C-C,methyl radical ([CH3]) + CC(=O)c1ccc([C]=O)cn1,3.727
C-C,CC(=O)c1ccc([C]=O)nc1 + methyl radical ([CH3]),3.857
C-C,CC(=O)c1cc[c]nc1 + acetyl radical (C[C]=O),4.060
C-H,[CH2]C(=O)c1ccc(C(C)=O)cn1 + hydrogen atom ([H]),4.141
C-H,[CH2]C(=O)c1ccc(C(C)=O)nc1 + hydrogen atom ([H]),4.186
C-C,acetyl radical (C[C]=O) + CC(=O)c1cc[c]cn1,4.234
C-H,CC(=O)c1[c]nc(C(C)=O)cc1 + hydrogen atom ([H]),4.623
C-H,CC(=O)c1[c]cc(C(C)=O)nc1 + hydrogen atom ([H]),4.838
C-H,CC(=O)c1c[c]c(C(C)=O)nc1 + hydrogen atom ([H]),4.991

CC(=O)c1ccc(C(C)C)cn1

bond,radicals formed,enthalpy of homolysis (eV)
C-C,C[CH]c1ccc(C(C)=O)nc1 + methyl radical ([CH3]),3.291
C-H,C[C](C)c1ccc(C(C)=O)nc1 + hydrogen atom ([H]),3.726
C-C,methyl radical ([CH3]) + CC(C)c1ccc([C]=O)nc1,3.834
C-C,acetyl radical (C[C]=O) + CC(C)c1cc[c]nc1,4.098
C-H,[CH2]C(=O)c1ccc(C(C)C)cn1 + hydrogen atom ([H]),4.147
C-H,[CH2]C(C)c1ccc(C(C)=O)nc1 + hydrogen atom ([H]),4.413
C-C,CC(=O)c1cc[c]cn1 + isopropyl radical (C[CH]C),4.437
C-H,CC(=O)c1ccc(C(C)C)[c]n1 + hydrogen atom ([H]),4.629
C-H,CC(=O)c1c[c]c(C(C)C)cn1 + hydrogen atom ([H]),4.829
C-H,CC(=O)c1[c]cc(C(C)C)cn1 + hydrogen atom ([H]),4.972

CC(=O)c1ccc(C(C)C)nc1

bond,radicals formed,enthalpy of homolysis (eV)
C-C,C[CH]c1ccc(C(C)=O)cn1 + methyl radical ([CH3]),3.331
C-C,methyl radical ([CH3]) + CC(C)c1ccc([C]=O)cn1,3.706
C-H,C[C](C)c1ccc(C(C)=O)cn1 + hydrogen atom ([H]),3.729
C-H,[CH2]C(=O)c1ccc(C(C)C)nc1 + hydrogen atom ([H]),4.190
C-C,CC(=O)c1cc[c]nc1 + isopropyl radical (C[CH]C),4.278
C-C,acetyl radical (C[C]=O) + CC(C)c1cc[c]cn1,4.279
C-H,[CH2]C(C)c1ccc(C(C)=O)cn1 + hydrogen atom ([H]),4.430
C-H,CC(=O)c1[c]nc(C(C)C)cc1 + hydrogen atom ([H]),4.582
C-H,CC(=O)c1[c]cc(C(C)C)nc1 + hydrogen atom ([H]),4.837
C-H,CC(=O)c1c[c]c(C(C)C)nc1 + hydrogen atom ([H]),4.894

CC(=O)c1ccc(C(N)=O)cn1

bond,radicals formed,enthalpy of homolysis (eV)
C-C,methyl radical ([CH3]) + NC(=O)c1ccc([C]=O)nc1,3.853
C-C,acetyl radical (C[C]=O) + NC(=O)c1cc[c]nc1,4.068
C-H,[CH2]C(=O)c1ccc(C(N)=O)cn1 + hydrogen atom ([H]),4.143
C-N,CC(=O)c1ccc([C]=O)cn1 + amino radical ([NH2]),4.296
C-C,CC(=O)c1cc[c]cn1 + N[C]=O,4.354
C-H,CC(=O)c1ccc(C(N)=O)[c]n1 + hydrogen atom ([H]),4.558
C-H,CC(=O)c1c[c]c(C(N)=O)cn1 + hydrogen atom ([H]),4.792
N-H,CC(=O)c1ccc(C([NH])=O)cn1 + hydrogen atom ([H]),4.818
C-H,CC(=O)c1[c]cc(C(N)=O)cn1 + hydrogen atom ([H]),4.998

CC(=O)c1ccc(C(N)=O)nc1

bond,radicals formed,enthalpy of homolysis (eV)
C-C,methyl radical ([CH3]) + NC(=O)c1ccc([C]=O)cn1,3.724
C-H,[CH2]C(=O)c1ccc(C(N)=O)nc1 + hydrogen atom ([H]),4.188
C-C,acetyl radical (C[C]=O) + NC(=O)c1cc[c]cn1,4.242
C-C,CC(=O)c1cc[c]nc1 + N[C]=O,4.321
C-N,CC(=O)c1ccc([C]=O)nc1 + amino radical ([NH2]),4.567
C-H,CC(=O)c1[c]nc(C(N)=O)cc1 + hydrogen atom ([H]),4.644
C-H,CC(=O)c1[c]cc(C(N)=O)nc1 + hydrogen atom ([H]),4.841
C-H,CC(=O)c1c[c]c(C(N)=O)nc1 + hydrogen atom ([H]),5.017
N-H,CC(=O)c1ccc(C([NH])=O)nc1 + hydrogen atom ([H]),5.055

CC(=O)c1ccc(C=O)nc1

bond,radicals formed,enthalpy of homolysis (eV)
C-C,methyl radical ([CH3]) + O=[C]c1ccc(C=O)nc1,3.736
C-C,CC(=O)c1cc[c]nc1 + formyl radical ([CH]=O),4.055
C-H,CC(=O)c1ccc([C]=O)nc1 + hydrogen atom ([H]),4.059
C-H,[CH2]C(=O)c1ccc(C=O)nc1 + hydrogen atom ([H]),4.210
C-C,acetyl radical (C[C]=O) + O=Cc1cc[c]cn1,4.230
C-H,CC(=O)c1[c]nc(C=O)cc1 + hydrogen atom ([H]),4.639
C-H,CC(=O)c1[c]cc(C=O)nc1 + hydrogen atom ([H]),4.853
C-H,CC(=O)c1c[c]c(C=O)nc1 + hydrogen atom ([H]),4.997